Computed geometry (gas phase, Å, at the energy minimum)

35
C15H17F3
H 1.0910 -3.9216 -1.0694
F -0.7530 -0.6610 4.9824
C 0.0429 2.0416 -2.0281
H 1.9989 -1.8820 -2.9929
H -0.6683 -2.2719 -0.4101
C 1.3399 -2.8633 -1.0514
C -1.5823 0.3060 2.4703
H 1.0564 2.0952 -1.6354
F 0.9947 0.6005 4.9921
H -1.9227 1.4559 -1.3516
H -0.2922 3.0471 -2.2715
C -0.4065 0.7059 3.1014
C 0.3564 -1.9007 -0.3516
C -0.7092 1.0870 0.3458
H -2.6370 0.1824 0.6154
C -0.8858 1.1890 -1.1377
C -0.5135 -0.0488 -2.0198
C 0.4521 1.4932 0.9982
H 0.8277 0.6990 -3.6746
H 2.3508 -2.7430 -0.6648
C -0.0724 0.9507 -3.1160
H 1.2513 1.9596 0.4403
H 1.5154 1.6202 2.8612
H -2.3723 -0.1577 3.0437
C -1.7259 0.5000 1.1066
H -1.3489 -0.7055 -2.2713
F -0.9597 1.4600 5.2602
C 0.6072 1.3057 2.3687
C 1.1375 -2.0523 -2.3504
H 0.3229 -2.4653 -2.9477
C 0.6258 -0.8783 -1.4822
H 1.4680 -0.2393 -1.2000
C -0.2755 0.5249 4.5822
H -0.8789 1.1654 -3.8149
H 0.5652 -1.5987 0.6726

Structure: FC(F)(F)c1ccc([C@H]2CC[C@H]2C2CCC2)cc1

35
C15H17F3
H 3.6374 -0.8366 1.3213
C -0.5570 1.1297 0.7826
H -3.0744 -0.5957 -3.3367
C -1.6838 1.0750 -3.1005
F 3.9393 -2.7422 3.1990
C 2.0240 -2.0723 2.0148
C -0.8260 2.9601 -0.3203
H -0.6891 1.3262 -3.4720
C 2.9478 -3.1824 2.4110
H -0.3328 -0.9186 -1.9998
C 0.6519 -2.1846 2.1833
H -1.5742 0.9282 1.1284
C -0.1748 -1.1361 1.7923
H 0.3821 1.3599 -1.1605
F 2.3198 -4.1582 3.0727
H -1.8891 3.1870 -0.2337
H -2.6295 0.9093 -1.1495
H 0.8637 2.7747 1.0575
C 1.7342 0.1177 1.0664
C -1.4013 -0.7073 -1.9344
C -1.6325 0.7824 -1.5822
H -1.5527 -0.9120 -4.1885
F 3.5341 -3.7454 1.3431
H -1.8740 -1.4648 -1.3126
H -0.3440 3.7297 -0.9187
C 2.5675 -0.9194 1.4526
H 2.1684 1.0073 0.6302
H -0.6428 3.0705 1.9431
C -0.6170 1.4849 -0.7297
H -2.3959 1.8152 -3.4591
H -1.2452 -1.2258 1.9235
C -1.9997 -0.4195 -3.3284
C -0.2135 2.6143 1.0542
H 0.2309 -3.0786 2.6182
C 0.3482 0.0276 1.2321

Structure: FC(F)(F)c1ccc([C@H]2CC[C@@H]2C2CCC2)cc1

22
C6H13BrO2
H -0.4180 0.3669 1.6312
O -0.4001 1.4012 -0.0237
H -1.6016 -1.7715 2.0681
C -1.0954 2.5587 -0.4410
H 0.0623 -2.3510 2.0504
C 1.4039 -0.1283 -0.3919
C -0.6474 -1.6138 0.1579
H 1.3215 1.9264 -1.0201
H -1.5665 2.4005 -1.4145
C 0.7072 -1.4741 -0.5406
H -1.8601 2.7634 0.3019
H 0.2335 0.8494 -1.9164
C -0.5999 -1.5688 1.6759
O -0.1059 -0.3475 2.1980
H 1.3829 -2.2453 -0.1667
H -1.0657 -2.5821 -0.1275
C 0.6448 1.0733 -0.9246
H 1.7176 0.0535 0.6304
H -1.3416 -0.8551 -0.2058
H -0.4177 3.4134 -0.5096
H 0.5756 -1.6629 -1.6082
Br 3.0707 -0.2063 -1.4232

Structure: COC[C@H](Br)CCCO

14
C5H6N2O
C -0.6427 -0.0230 0.2564
H -1.6962 1.6347 -0.5884
C 1.4091 0.9425 -1.2276
N 0.2443 1.5977 -1.2840
H -0.1390 -1.9393 1.4497
H 2.2093 1.3511 -1.8305
C -0.7508 1.1049 -0.5445
C 1.6363 -0.1938 -0.4658
H -1.9678 0.0459 1.7996
N -1.6963 -0.5800 1.0540
O 0.7319 -1.7909 1.0474
H -2.5183 -0.7730 0.4996
C 0.5839 -0.6897 0.2923
H 2.5963 -0.6872 -0.4583

Structure: Nc1cnccc1O